Calculated enthalpies of isomers (gas phase, 298.15 K)

C7H7FO2 (±0.8 kJ/mol)

isomer,ΔH relative to the lowest isomer listed (kJ/mol)
CC#C[C@@H]1COC(=O)[C@@H]1F,3.7
CC#C[C@@H]1COC(=O)[C@H]1F,0.0

C11H11N3O3 (±3 kJ/mol)

isomer,ΔH relative to the lowest isomer listed (kJ/mol)
CCOc1cc2ncnnc2cc1C(=O)OC,115.8
CC(=O)NN[C@@H](C(=O)O)c1ccc(C#N)cc1,4.2
ONc1cccc(O)c1COc1cncnc1,208.8
NC(=O)C(=O)N1CC[C@@H]1C(=O)c1ccccn1,0.0

C5H9NO5S (±2 kJ/mol)

isomer,ΔH relative to the lowest isomer listed (kJ/mol)
CS(=O)(=O)CN(C=O)CC(=O)O,29.1
COC(=O)CS(=O)(=O)NCC=O,109.8
CC(=O)N[C@@H](C(=O)O)S(C)(=O)=O,0.0
CS(=O)(=O)COC(=N)CC(=O)O,76.3